Conformers, calculated (gas phase, atoms numbered as in the SMILES, hydrogens last, ±0.1 kcal/mol)

COCC/N=C/C(C)(C)C:

conformer	shape	energy above the lowest (kcal/mol)
1	C1-O2-C3-C4 -177°; O2-C3-C4-N5 69°; C3-C4-N5-C6 -109°; N5-C6-C7-C8 -119°	0.00
2	C1-O2-C3-C4 179°; O2-C3-C4-N5 175°; C3-C4-N5-C6 121°; N5-C6-C7-C8 120°	0.65
3	C1-O2-C3-C4 -75°; O2-C3-C4-N5 -63°; C3-C4-N5-C6 112°; N5-C6-C7-C8 -119°	1.27
4	C1-O2-C3-C4 80°; O2-C3-C4-N5 66°; C3-C4-N5-C6 -108°; N5-C6-C7-C8 1°	1.28

COCC/N=C\C(C)(C)C:

conformer	shape	energy above the lowest (kcal/mol)
1	C1-O2-C3-C4 -175°; O2-C3-C4-N5 72°; C3-C4-N5-C6 -125°; N5-C6-C7-C8 -60°	0.00
2	C1-O2-C3-C4 180°; O2-C3-C4-N5 -179°; C3-C4-N5-C6 -156°; N5-C6-C7-C8 -167°	0.23
3	C1-O2-C3-C4 -175°; O2-C3-C4-N5 72°; C3-C4-N5-C6 -100°; N5-C6-C7-C8 -11°	0.44
4	C1-O2-C3-C4 180°; O2-C3-C4-N5 -178°; C3-C4-N5-C6 -112°; N5-C6-C7-C8 -66°	0.46

C[C@H](CNO)[C@H]1[C@H](CN)CC[C@@]1(S)Cl:

conformer	shape	energy above the lowest (kcal/mol)
1	C1-C2-C3-N4 -173°; C2-C3-N4-O5 -66°; C3-N4-O5-H22 104°; C1-C2-C6-C7 -85°; C6-C7-C8-N9 -49°; hydrogen bond O5-H···N9 1.97 Å	0.00
2	C1-C2-C3-N4 -63°; C2-C3-N4-O5 175°; C3-N4-O5-H22 127°; C1-C2-C6-C7 -177°; C6-C7-C8-N9 171°	2.19
3	C1-C2-C3-N4 -45°; C2-C3-N4-O5 -100°; C3-N4-O5-H22 105°; C1-C2-C6-C7 113°; C6-C7-C8-N9 65°; hydrogen bond O5-H···N9 1.86 Å	3.30
4	C1-C2-C3-N4 -70°; C2-C3-N4-O5 176°; C3-N4-O5-H22 126°; C1-C2-C6-C7 -177°; C6-C7-C8-N9 -55°	3.37
5	C1-C2-C3-N4 62°; C2-C3-N4-O5 169°; C3-N4-O5-H22 124°; C1-C2-C6-C7 180°; C6-C7-C8-N9 55°	3.87

CC(=O)OC/C=C/COO:

conformer	shape	energy above the lowest (kcal/mol)
1	C1-C2-O4-C5 178°; C2-O4-C5-C6 -70°; O4-C5-C6-C7 -14°; C6-C7-C8-O9 -102°; C7-C8-O9-O10 69°	0.00
2	C1-C2-O4-C5 -179°; C2-O4-C5-C6 179°; O4-C5-C6-C7 -3°; C6-C7-C8-O9 -117°; C7-C8-O9-O10 72°	1.10
3	C1-C2-O4-C5 179°; C2-O4-C5-C6 -178°; O4-C5-C6-C7 -125°; C6-C7-C8-O9 -114°; C7-C8-O9-O10 73°	1.11
4	C1-C2-O4-C5 -179°; C2-O4-C5-C6 78°; O4-C5-C6-C7 114°; C6-C7-C8-O9 -120°; C7-C8-O9-O10 -172°	1.58
5	C1-C2-O4-C5 -179°; C2-O4-C5-C6 180°; O4-C5-C6-C7 -126°; C6-C7-C8-O9 -121°; C7-C8-O9-O10 -178°	2.11

CC(=O)OC/C=C\COO:

conformer	shape	energy above the lowest (kcal/mol)
1	C1-C2-O4-C5 -169°; C2-O4-C5-C6 110°; O4-C5-C6-C7 -84°; C6-C7-C8-O9 82°; C7-C8-O9-O10 -173°; hydrogen bond O10-H···O3 1.99 Å	0.00
2	C1-C2-O4-C5 -174°; C2-O4-C5-C6 86°; O4-C5-C6-C7 -113°; C6-C7-C8-O9 130°; C7-C8-O9-O10 -55°; hydrogen bond O10-H···O3 2.07 Å	0.53
3	C1-C2-O4-C5 -176°; C2-O4-C5-C6 83°; O4-C5-C6-C7 -118°; C6-C7-C8-O9 -104°; C7-C8-O9-O10 72°	1.35
4	C1-C2-O4-C5 -179°; C2-O4-C5-C6 -175°; O4-C5-C6-C7 -127°; C6-C7-C8-O9 103°; C7-C8-O9-O10 -72°	2.19

C#CC/C=C/O[C@H](C=C)CO:

conformer	shape	energy above the lowest (kcal/mol)
1	C2-C3-C4-C5 1°; C4-C5-O6-C7 172°; C5-O6-C7-C8 -78°; O6-C7-C8-C9 -8°; O6-C7-C10-O11 -62°	0.00
2	C2-C3-C4-C5 -123°; C4-C5-O6-C7 7°; C5-O6-C7-C8 -81°; O6-C7-C8-C9 -7°; O6-C7-C10-O11 -62°	0.01
3	C2-C3-C4-C5 -119°; C4-C5-O6-C7 -171°; C5-O6-C7-C8 -72°; O6-C7-C8-C9 125°; O6-C7-C10-O11 -59°	0.86
4	C2-C3-C4-C5 -123°; C4-C5-O6-C7 -2°; C5-O6-C7-C8 -75°; O6-C7-C8-C9 132°; O6-C7-C10-O11 60°	1.04
5	C2-C3-C4-C5 0°; C4-C5-O6-C7 8°; C5-O6-C7-C8 -82°; O6-C7-C8-C9 -3°; O6-C7-C10-O11 60°	1.13